**Calculated electron affinities of radicals (isolated molecules, 298.15 K, ±2 kJ/mol)**

radical	anion	electron affinity (kJ/mol)
Cc1cccc(C[NH])c1	Cc1cccc(C[NH-])c1	97.9
Cc1cccc(O[O])c1	Cc1cccc(O[O-])c1	188.8
Cc1cccc(CC[O])c1	Cc1cccc(CC[O-])c1	198.0